Calculated positions (Å) and forces (kcal/mol/Å, ±0.2), one bond to hydrogen stretched or pressed. Atoms in the order of the SMILES, hydrogens last

molecule                bond    relaxed length (Å)  length (Å)  force on H, away from its neighbour (kcal/mol/Å)  energy above the relaxed shape (kcal/mol)
CN(C)C/N=C/c1ccc(N)cc1  C3–H18  1.098               1.011       81.2                                              3.3

# CN(C)C/N=C/c1ccc(N)cc1

28
positions, forces
C 1.316 -3.311 -1.716 0.3 0.4 0.3
N 1.965 -2.055 -2.058 3.0 -1.9 1.5
C 1.171 -1.302 -3.012 68.2 -15.7 -28.1
C 2.298 -1.270 -0.894 -0.5 -0.9 -0.7
N 1.128 -0.852 -0.129 0.0 0.6 0.0
C 0.977 0.399 0.044 0.1 -0.5 -0.2
C -0.152 0.974 0.778 -0.6 0.0 0.3
C -0.263 2.356 0.912 0.7 -0.1 -0.4
C -1.322 2.927 1.603 -0.7 0.8 0.2
C -2.300 2.117 2.180 0.2 -0.3 0.0
N -3.398 2.678 2.827 0.0 0.0 0.3
C -2.194 0.726 2.045 -0.4 0.3 0.4
C -1.136 0.165 1.357 0.4 -0.5 -0.3
H 1.936 -3.854 -1.003 -0.3 0.1 -0.2
H 0.323 -3.170 -1.274 0.0 -0.4 0.1
H 1.217 -3.916 -2.616 -0.1 0.0 0.0
H 1.689 -0.377 -3.264 1.3 -0.5 -0.9
H 0.252 -1.068 -2.663 -73.7 18.5 28.6
H 1.055 -1.888 -3.922 1.7 -0.3 -0.9
H 2.916 -1.887 -0.241 0.1 0.2 0.2
H 2.885 -0.403 -1.223 0.1 0.2 0.0
H 1.701 1.121 -0.359 0.0 -0.1 0.2
H 0.492 2.995 0.470 -0.3 0.0 0.2
H -1.397 4.004 1.693 0.2 -0.5 0.0
H -3.248 3.605 3.186 0.1 -0.1 -0.1
H -3.835 2.080 3.508 0.0 0.1 -0.2
H -2.952 0.092 2.487 0.1 0.1 -0.2
H -1.049 -0.908 1.257 0.0 0.4 0.0